Relaxed molecules, calculated positions (Å). Atoms in no particular order

atom x y z
H1 0.863 1.560 -4.339
O2 -1.456 -0.709 3.758
O3 -0.069 0.835 -0.056
H4 -1.382 0.199 3.425
H5 1.140 -0.316 -2.786
B6 -1.067 -1.572 2.793
C7 -0.532 0.355 1.130
H8 0.454 -1.516 1.181
H9 2.459 1.721 -3.555
C10 0.786 0.366 -2.022
C11 1.412 2.021 -3.520
H12 -1.146 -1.592 0.578
O13 -0.901 1.191 1.920
N14 0.351 -0.173 -0.951
H15 -1.427 -3.102 3.911
O16 -1.105 -2.915 3.027
C17 -0.548 -1.125 1.362
O18 0.832 1.674 -2.262
H19 1.340 3.100 -3.595

SMILES: CO/C=N\OC(=O)CB(O)O

atom x y z
O1 -3.003 0.928 0.467
C2 0.203 1.066 -0.791
H3 2.251 -0.774 1.172
C4 0.930 1.008 -1.978
C5 2.136 0.316 -2.048
H6 3.301 -0.732 -3.519
H7 3.532 -0.874 -0.932
H8 -4.513 0.030 2.753
C9 -3.564 -0.484 2.626
C10 2.598 -0.329 -0.897
H11 -1.167 -1.232 -0.019
C12 2.937 0.274 -3.318
H13 3.806 0.929 -3.248
C14 0.676 0.432 0.354
H15 -0.875 1.249 1.576
H16 2.340 0.600 -4.168
H17 -3.641 -1.512 2.978
S18 -3.216 -0.489 0.869
C19 -1.581 -1.297 0.992
H20 0.544 0.672 2.480
H21 -2.765 0.040 3.144
H22 -0.744 1.590 -0.751
C23 -0.110 0.478 1.632
C24 1.879 -0.271 0.288
H25 -1.785 -2.339 1.240
H26 0.552 1.507 -2.861
O27 -0.720 -0.788 1.959

SMILES: Cc1ccc(COC[S@@](C)=O)cc1

atom x y z
C1 -0.208 -0.038 3.759
H2 -0.929 1.143 -0.722
H3 1.515 -0.414 -1.800
C4 -1.054 0.164 -2.568
H5 1.924 -1.042 0.441
C6 -1.679 -0.410 -3.424
H7 -0.601 0.594 1.239
C8 0.581 -0.417 2.633
H9 -2.235 -0.911 -4.176
C10 0.274 -0.025 1.383
C11 0.843 -0.045 -1.035
C12 1.072 -0.406 0.237
C13 -0.270 0.834 -1.530
H14 1.445 -1.035 2.831
N15 -0.839 0.262 4.683
H16 0.159 1.746 -1.952

SMILES: C#CC/C=C\C=C\C#N

atom x y z
O1 -1.766 0.020 -0.183
H2 3.430 1.928 1.904
H3 -3.555 -0.966 -0.527
C4 2.541 1.762 1.315
H5 1.820 2.567 1.261
H6 0.979 -1.764 0.324
C7 1.110 0.332 -0.122
H8 0.132 -0.700 1.450
C9 -2.979 -0.107 -0.887
H10 -1.456 -2.004 0.080
C11 2.337 0.613 0.674
H12 0.459 1.201 -0.150
H13 -0.767 -1.310 -1.400
H14 3.069 -0.185 0.724
C15 -0.953 -1.124 -0.337
H16 -3.550 0.801 -0.719
H17 -2.800 -0.230 -1.959
C18 0.347 -0.878 0.393
Cl19 1.599 0.044 -1.840

SMILES: C=C[C@@H](Cl)CCOC

atom x y z
H1 2.066 2.377 0.899
C2 -0.993 -3.003 -0.626
O3 -0.413 -0.695 -0.392
C4 1.728 1.088 -1.689
H5 2.531 0.747 -1.033
H6 1.024 0.082 0.871
P7 0.323 1.795 -0.743
H8 0.597 -2.212 0.566
H9 -1.933 0.895 1.169
H10 2.120 1.849 -2.364
H11 -2.046 -3.652 -2.326
C12 1.250 2.897 0.395
H13 -1.574 -0.933 -1.820
H14 -1.324 1.150 3.525
H15 -1.016 -1.872 1.196
C16 -0.429 -1.954 0.275
H17 0.577 3.313 1.143
H18 0.420 0.681 3.132
H19 -0.849 -4.027 -0.312
C20 -0.591 0.857 2.787
H21 1.664 3.723 -0.184
C22 -0.915 0.720 1.502
C23 -1.672 -2.811 -1.761
H24 1.374 0.251 -2.286
O25 -1.981 -1.633 -2.349
C26 0.061 0.369 0.427

SMILES: C=C[C@@H](OC/C=C\O)P(C)C

atom x y z
H1 1.266 0.208 -1.396
O2 0.631 0.269 1.274
H3 1.189 2.148 1.653
H4 -0.341 -1.948 1.945
H5 -1.145 1.750 2.152
C6 -0.010 2.175 -0.123
C7 0.513 2.746 -1.350
H8 -2.153 0.732 1.120
H9 -0.071 -3.818 -1.912
H10 -2.711 2.349 1.548
C11 1.035 1.521 0.775
C12 0.083 -2.962 -1.272
N13 1.016 3.164 -2.304
C14 0.833 -0.682 -0.967
C15 -0.075 -1.923 0.898
C16 -1.832 1.758 1.307
C17 0.631 -1.796 -1.782
H18 0.908 -1.736 -2.825
N19 -1.258 2.292 0.084
H20 -0.697 -3.922 0.486
C21 0.476 -0.754 0.375
C22 -0.269 -3.020 0.075
H23 1.983 1.450 0.239

SMILES: C/N=C(/C#N)COc1ccccc1

atom x y z
H1 -1.907 -1.276 0.985
H2 -0.764 2.590 1.031
H3 2.569 0.929 -1.218
H4 -0.347 -2.035 -0.998
N5 -0.533 1.614 1.008
O6 0.133 -0.966 0.701
H7 2.067 -1.252 -0.843
C8 -1.062 -0.723 1.403
H9 0.316 1.299 0.557
H10 1.274 -0.966 -2.391
N11 1.577 0.752 -1.141
C12 -0.034 -1.029 -0.702
C13 1.289 -0.672 -1.338
H14 -0.805 -0.322 -1.029
H15 -0.913 -1.062 2.427
H16 1.131 1.301 -1.864
O17 -2.532 1.070 1.943
C18 -1.457 0.747 1.470

SMILES: NCCOCC(N)=O

atom x y z
Si1 1.852 1.078 1.207
H2 1.360 1.850 2.354
N3 0.529 0.523 0.187
C4 -1.332 -0.722 -1.587
S5 -0.356 -0.874 2.226
H6 2.588 1.962 0.282
F7 -0.271 -1.377 -2.072
F8 -1.246 0.526 -2.069
H9 0.417 0.875 -0.752
H10 -2.016 -1.437 0.202
N11 -1.407 -0.734 -0.186
H12 2.700 -0.045 1.618
C13 -0.395 -0.332 0.667
F14 -2.424 -1.289 -2.078

SMILES: FC(F)(F)NC(=S)N[SiH3]